**Deprotonation enthalpies (calculated, gas phase, 298.15 K, machine-learned potential, ±1.9 kJ/mol)**

C=C(C)CC(CN)OC

ion formed	atom	deprotonation enthalpy (kJ/mol)
C=C(C)CC(C[NH-])OC	N	1637.7

COC=COC(C)=O

ion formed	atom	deprotonation enthalpy (kJ/mol)
[CH2-]C(=O)OC=COC	C	1527.2

CCC(C)OO

ion formed	atom	deprotonation enthalpy (kJ/mol)
CCC(C)O[O-]	O	1546.0